Electron affinities of radicals (calculated, isolated molecules, 298.15 K, machine-learned potential, ±0.6 kcal/mol)

{"radical": "CC(C)(C)[C](CCO)C(=O)NCF", "anion": "CC(C)(C)[C-](CCO)C(=O)NCF", "electron_affinity_kcal_per_mol": 46.5}
{"radical": "[O]CCC1CCCOC1", "anion": "[O-]CCC1CCCOC1", "electron_affinity_kcal_per_mol": 47.0}
{"radical": "[CH2]C(=O)Nc1cc(OC)c(C)c(C(F)F)n1", "anion": "[CH2-]C(=O)Nc1cc(OC)c(C)c(C(F)F)n1", "electron_affinity_kcal_per_mol": 51.4}
{"radical": "O=C([CH]Cl)CCc1ccccc1", "anion": "O=C([CH-]Cl)CCc1ccccc1", "electron_affinity_kcal_per_mol": 52.1}
{"radical": "O=C([CH]Cc1ccccc1)CCl", "anion": "O=C([CH-]Cc1ccccc1)CCl", "electron_affinity_kcal_per_mol": 53.6}
{"radical": "[CH2]C(=O)c1ncc(C(F)(F)F)cn1", "anion": "[CH2-]C(=O)c1ncc(C(F)(F)F)cn1", "electron_affinity_kcal_per_mol": 53.9}
{"radical": "[CH2]C(=O)Nc1ccc(C(F)(F)F)nn1", "anion": "[CH2-]C(=O)Nc1ccc(C(F)(F)F)nn1", "electron_affinity_kcal_per_mol": 59.2}
{"radical": "CCOC(=O)[N]CSC", "anion": "CCOC(=O)[N-]CSC", "electron_affinity_kcal_per_mol": 67.6}
{"radical": "CC[N]C(=O)c1cccc(-c2ccccc2)c1", "anion": "CC[N-]C(=O)c1cccc(-c2ccccc2)c1", "electron_affinity_kcal_per_mol": 68.5}
{"radical": "COc1cc([N]C(C)=O)nc(C(F)F)c1C", "anion": "COc1cc([N-]C(C)=O)nc(C(F)F)c1C", "electron_affinity_kcal_per_mol": 71.1}
{"radical": "[C]#CSc1cncnc1SC", "anion": "[C-]#CSc1cncnc1SC", "electron_affinity_kcal_per_mol": 73.9}
{"radical": "CC(C)(C)C(CCO)C(=O)[N]CF", "anion": "CC(C)(C)C(CCO)C(=O)[N-]CF", "electron_affinity_kcal_per_mol": 81.1}
{"radical": "CC(=O)[N]c1ccc(C(F)(F)F)nn1", "anion": "CC(=O)[N-]c1ccc(C(F)(F)F)nn1", "electron_affinity_kcal_per_mol": 82.6}
{"radical": "CCc1cc(P(C)C)ccc1C(=O)[N]c1ccc(F)nn1", "anion": "CCc1cc(P(C)C)ccc1C(=O)[N-]c1ccc(F)nn1", "electron_affinity_kcal_per_mol": 83.4}